**Conformers (calculated, gas phase, atoms numbered as in the SMILES, hydrogens last, machine-learned potential, ±0.4 kJ/mol)**

CN(C)[C@H](Nc1ccc(F)cc1)C(=O)O

{"conformer": "1", "shape": "C1-N2-C4-N5 51°; N2-C4-N5-C6 114°; C4-N5-C6-C7 150°; N2-C4-C13-O14 145°; C4-C13-O15-H28 11°; hydrogen bond N5-H···O14 2.20 Å; hydrogen bond O15-H···N2 1.98 Å", "delta_e_kj_per_mol": 0.0}
{"conformer": "2", "shape": "C1-N2-C4-N5 -160°; N2-C4-N5-C6 152°; C4-N5-C6-C7 26°; N2-C4-C13-O14 -77°; C4-C13-O15-H28 5°", "delta_e_kj_per_mol": 9.2}
{"conformer": "3", "shape": "C1-N2-C4-N5 55°; N2-C4-N5-C6 128°; C4-N5-C6-C7 136°; N2-C4-C13-O14 109°; C4-C13-O15-H28 179°", "delta_e_kj_per_mol": 9.4}
{"conformer": "4", "shape": "C1-N2-C4-N5 61°; N2-C4-N5-C6 58°; C4-N5-C6-C7 15°; N2-C4-C13-O14 -84°; C4-C13-O15-H28 -177°", "delta_e_kj_per_mol": 11.9}
{"conformer": "5", "shape": "C1-N2-C4-N5 54°; N2-C4-N5-C6 147°; C4-N5-C6-C7 -173°; N2-C4-C13-O14 147°; C4-C13-O15-H28 10°; hydrogen bond O15-H···N2 1.99 Å", "delta_e_kj_per_mol": 13.2}

CN(C)[C@H](Nc1ccco1)C(=O)O

{"conformer": "1", "shape": "C1-N2-C4-N5 58°; N2-C4-N5-C6 126°; C4-N5-C6-C7 130°; N2-C4-C11-O12 115°; C4-C11-O13-H25 180°", "delta_e_kj_per_mol": 0.0}
{"conformer": "2", "shape": "C1-N2-C4-N5 54°; N2-C4-N5-C6 146°; C4-N5-C6-C7 122°; N2-C4-C11-O12 102°; C4-C11-O13-H25 179°", "delta_e_kj_per_mol": 0.7}
{"conformer": "3", "shape": "C1-N2-C4-N5 72°; N2-C4-N5-C6 158°; C4-N5-C6-C7 16°; N2-C4-C11-O12 -78°; C4-C11-O13-H25 7°", "delta_e_kj_per_mol": 1.0}
{"conformer": "4", "shape": "C1-N2-C4-N5 -68°; N2-C4-N5-C6 173°; C4-N5-C6-C7 -14°; N2-C4-C11-O12 74°; C4-C11-O13-H25 -179°", "delta_e_kj_per_mol": 5.2}
{"conformer": "5", "shape": "C1-N2-C4-N5 -50°; N2-C4-N5-C6 -64°; C4-N5-C6-C7 49°; N2-C4-C11-O12 -149°; C4-C11-O13-H25 -3°; hydrogen bond O13-H···N2 2.14 Å", "delta_e_kj_per_mol": 8.7}

CN(C)N[C@H](B(O)O)C(=O)O

{"conformer": "1", "shape": "C1-N2-N4-C5 83°; N2-N4-C5-B6 -136°; N4-C5-B6-O7 22°; C5-B6-O7-H20 179°; C5-B6-O8-H21 5°; hydrogen bond O8-H···O10 1.97 Å", "delta_e_kj_per_mol": 0.0}
{"conformer": "2", "shape": "C1-N2-N4-C5 79°; N2-N4-C5-B6 -118°; N4-C5-B6-O7 27°; C5-B6-O7-H20 3°; C5-B6-O8-H21 3°; hydrogen bond O8-H···O10 1.91 Å", "delta_e_kj_per_mol": 24.6}
{"conformer": "3", "shape": "C1-N2-N4-C5 -148°; N2-N4-C5-B6 178°; N4-C5-B6-O7 151°; C5-B6-O7-H20 177°; C5-B6-O8-H21 -2°", "delta_e_kj_per_mol": 28.1}

CN(C)N[C@H](C(=O)O)N(C)C

{"conformer": "1", "shape": "C1-N2-N4-C5 89°; N2-N4-C5-C6 -139°; N4-C5-C6-O7 27°; C5-C6-O8-H20 8°; N4-C5-N9-C10 49°; hydrogen bond N4-H···O7 2.21 Å; hydrogen bond O8-H···N9 1.93 Å", "delta_e_kj_per_mol": 0.0}
{"conformer": "2", "shape": "C1-N2-N4-C5 156°; N2-N4-C5-C6 -67°; N4-C5-C6-O7 -142°; C5-C6-O8-H20 -5°; N4-C5-N9-C10 -160°", "delta_e_kj_per_mol": 7.1}
{"conformer": "3", "shape": "C1-N2-N4-C5 147°; N2-N4-C5-C6 -63°; N4-C5-C6-O7 153°; C5-C6-O8-H20 -176°; N4-C5-N9-C10 -164°", "delta_e_kj_per_mol": 17.0}
{"conformer": "4", "shape": "C1-N2-N4-C5 -107°; N2-N4-C5-C6 54°; N4-C5-C6-O7 29°; C5-C6-O8-H20 5°; N4-C5-N9-C10 -68°; hydrogen bond O8-H···N9 1.92 Å", "delta_e_kj_per_mol": 17.0}
{"conformer": "5", "shape": "C1-N2-N4-C5 -111°; N2-N4-C5-C6 -64°; N4-C5-C6-O7 -33°; C5-C6-O8-H20 178°; N4-C5-N9-C10 54°", "delta_e_kj_per_mol": 18.7}

CN(C)N[C@H](C(=O)O)[S@](C)=O

{"conformer": "1", "shape": "C1-N2-N4-C5 -158°; N2-N4-C5-C6 -127°; N4-C5-C6-O7 16°; C5-C6-O8-H20 10°; N4-C5-S9-C10 -70°; hydrogen bond N4-H···O7 2.16 Å; hydrogen bond O8-H···O11 1.73 Å", "delta_e_kj_per_mol": 0.0}
{"conformer": "2", "shape": "C1-N2-N4-C5 -81°; N2-N4-C5-C6 -69°; N4-C5-C6-O7 -143°; C5-C6-O8-H20 -1°; N4-C5-S9-C10 66°; hydrogen bond N4-H···O11 2.20 Å", "delta_e_kj_per_mol": 4.6}
{"conformer": "3", "shape": "C1-N2-N4-C5 -149°; N2-N4-C5-C6 -160°; N4-C5-C6-O7 93°; C5-C6-O8-H20 -6°; N4-C5-S9-C10 -175°; hydrogen bond O8-H···O11 1.65 Å", "delta_e_kj_per_mol": 14.1}
{"conformer": "4", "shape": "C1-N2-N4-C5 -92°; N2-N4-C5-C6 -77°; N4-C5-C6-O7 170°; C5-C6-O8-H20 180°; N4-C5-S9-C10 67°; hydrogen bond N4-H···O11 2.21 Å", "delta_e_kj_per_mol": 21.3}

CN(C)N[C@H](C(=O)O)[S@@](C)=O

{"conformer": "1", "shape": "C1-N2-N4-C5 -151°; N2-N4-C5-C6 -138°; N4-C5-C6-O7 16°; C5-C6-O8-H20 11°; N4-C5-S9-C10 68°; hydrogen bond N4-H···O7 2.17 Å; hydrogen bond O8-H···O11 1.68 Å", "delta_e_kj_per_mol": 0.0}
{"conformer": "2", "shape": "C1-N2-N4-C5 86°; N2-N4-C5-C6 45°; N4-C5-C6-O7 161°; C5-C6-O8-H20 -1°; N4-C5-S9-C10 -147°; hydrogen bond N4-H···O11 2.27 Å", "delta_e_kj_per_mol": 3.9}
{"conformer": "3", "shape": "C1-N2-N4-C5 -153°; N2-N4-C5-C6 143°; N4-C5-C6-O7 -1°; C5-C6-O8-H20 18°; N4-C5-S9-C10 70°; hydrogen bond O8-H···O11 1.67 Å", "delta_e_kj_per_mol": 17.2}
{"conformer": "4", "shape": "C1-N2-N4-C5 -98°; N2-N4-C5-C6 92°; N4-C5-C6-O7 5°; C5-C6-O8-H20 10°; N4-C5-S9-C10 87°; hydrogen bond O8-H···O11 1.73 Å", "delta_e_kj_per_mol": 17.4}
{"conformer": "5", "shape": "C1-N2-N4-C5 98°; N2-N4-C5-C6 -146°; N4-C5-C6-O7 -173°; C5-C6-O8-H20 -1°; N4-C5-S9-C10 -90°; hydrogen bond N4-H···O11 1.95 Å", "delta_e_kj_per_mol": 19.5}